**Electron affinities of radicals (computed, gas phase, 298.15 K, machine-learned potential, ±2 kJ/mol)**

radical,anion,electron affinity (kJ/mol)
[O]B(O)C=Cc1cccs1,[O-]B(O)C=Cc1cccs1,316
[O]B(O)C=Cc1ccncc1,[O-]B(O)C=Cc1ccncc1,338
[O]C=CBr,[O-]C=CBr,213
[O]C=CC(F)(F)F,[O-]C=CC(F)(F)F,276